One bond to hydrogen stretched or pressed, calculated positions (Å) and forces (eV/Å, ±0.009). Atoms in the order of the SMILES, hydrogens last

molecule	bond	relaxed length (Å)	length (Å)	force on H, away from its neighbour (eV/Å)	energy above the relaxed shape (eV)
CS(=O)(=O)Cc1cccc(Oc2ccccc2)c1	C5–H23	1.09	0.97	6.42	0.37
C1=C(c2cccs2)[C@@H]1c1cccs1	C8–H18	1.09	1.31	-3.85	0.52
COC(=O)[C@@H]1CC[C@@H]1P(C)C	C11–H25	1.09	1.20	-2.64	0.16
Cc1ccc(-c2cccc(/C=C\CC#N)c2)cc1	C18–H33	1.08	1.30	-4.14	0.55
C=C[C@@H](C)S/C=C\[Si](C)(C)C	C10–H25	1.09	1.00	3.72	0.15
Cl/C=C\C=C/c1ccncc1	C5–H15	1.08	1.30	-4.10	0.54

## CS(=O)(=O)Cc1cccc(Oc2ccccc2)c1

atom	x (Å)	y (Å)	z (Å)	Fx (eV/Å)	Fy (eV/Å)	Fz (eV/Å)
C1	-2.11	1.31	1.31	-0.03	0.02	-0.01
S2	-3.19	-0.07	1.48	0.11	0.17	-0.03
O3	-3.66	-0.11	2.84	-0.02	-0.03	0.05
O4	-4.13	-0.04	0.40	-0.02	-0.03	-0.02
C5	-2.12	-1.49	1.25	3.86	4.69	-0.66
C6	-1.43	-1.51	-0.08	0.10	0.09	0.00
C7	-2.11	-1.91	-1.23	-0.03	-0.02	0.04
C8	-1.46	-1.90	-2.45	0.01	0.00	0.00
C9	-0.13	-1.49	-2.55	0.03	0.00	-0.04
C10	0.54	-1.09	-1.40	-0.01	-0.01	0.03
O11	1.86	-0.73	-1.53	0.00	-0.01	0.00
C12	2.33	0.27	-0.71	-0.02	0.04	0.00
C13	1.65	1.49	-0.61	0.03	-0.02	0.01
C14	2.19	2.49	0.18	0.03	-0.02	0.01
C15	3.39	2.30	0.86	-0.02	0.00	-0.02
C16	4.06	1.08	0.73	0.00	0.00	0.00
C17	3.53	0.06	-0.05	0.01	0.00	0.01
C18	-0.10	-1.11	-0.16	-0.01	0.00	-0.05
H19	-2.74	2.19	1.45	0.02	-0.01	0.00
H20	-1.34	1.27	2.08	0.00	-0.01	0.00
H21	-1.67	1.31	0.31	0.00	0.00	0.01
H22	-1.43	-1.49	2.09	0.05	0.08	-0.03
H23	-2.73	-2.23	1.36	-4.03	-4.95	0.69
H24	-3.15	-2.20	-1.16	0.00	0.00	-0.01
H25	-1.98	-2.21	-3.34	-0.01	0.00	-0.02
H26	0.39	-1.48	-3.49	-0.02	0.00	0.03
H27	0.73	1.63	-1.15	-0.01	0.00	-0.01
H28	1.67	3.44	0.26	0.00	0.01	0.00
H29	3.80	3.08	1.47	0.00	0.00	0.00
H30	4.99	0.93	1.25	0.00	0.00	0.00
H31	4.03	-0.89	-0.16	0.00	0.00	0.00
H32	0.44	-0.81	0.73	0.00	0.01	0.01

## C1=C(c2cccs2)[C@@H]1c1cccs1

atom	x (Å)	y (Å)	z (Å)	Fx (eV/Å)	Fy (eV/Å)	Fz (eV/Å)
C1	-2.20	-0.09	0.81	0.05	-0.19	0.15
C2	-1.14	0.66	0.66	0.19	-0.07	0.12
C3	-0.44	1.81	0.20	0.00	0.00	0.00
C4	0.91	2.04	0.29	-0.02	0.01	0.00
C5	1.29	3.28	-0.28	0.03	-0.03	0.01
C6	0.22	3.98	-0.77	-0.03	0.02	-0.01
S7	-1.25	3.13	-0.57	0.01	0.00	0.01
C8	-0.92	-0.68	1.32	0.31	0.19	3.27
C9	-0.24	-1.76	0.56	0.05	-0.03	0.24
C10	-0.31	-2.04	-0.78	-0.02	0.04	-0.01
C11	0.49	-3.15	-1.16	0.01	-0.01	0.03
C12	1.15	-3.70	-0.10	0.00	0.02	-0.01
S13	0.81	-2.87	1.36	0.00	0.00	0.02
H14	-3.24	-0.27	0.64	0.00	0.01	0.01
H15	1.59	1.32	0.73	0.01	0.00	0.00
H16	2.31	3.65	-0.31	0.00	0.00	0.00
H17	0.23	4.94	-1.24	0.00	-0.01	0.00
H18	-0.71	-0.71	2.61	-0.55	0.04	-3.81
H19	-0.91	-1.46	-1.47	-0.01	0.00	0.00
H20	0.57	-3.53	-2.17	0.00	0.00	-0.02
H21	1.82	-4.55	-0.09	-0.01	0.01	0.00

## COC(=O)[C@@H]1CC[C@@H]1P(C)C

atom	x (Å)	y (Å)	z (Å)	Fx (eV/Å)	Fy (eV/Å)	Fz (eV/Å)
C1	-2.14	1.41	-2.21	-0.03	0.01	0.02
O2	-0.92	1.49	-1.47	0.00	0.00	0.01
C3	-0.02	0.54	-1.78	0.00	-0.02	-0.02
O4	-0.17	-0.26	-2.67	0.00	0.01	0.01
C5	1.16	0.60	-0.84	0.01	-0.01	0.00
C6	2.26	-0.41	-1.20	0.01	0.02	-0.02
C7	1.64	-1.41	-0.21	-0.01	-0.03	-0.01
C8	0.88	-0.24	0.46	0.00	-0.02	0.05
P9	-0.84	-0.54	1.02	-0.08	0.00	0.02
C10	-1.13	1.01	1.96	0.02	-0.01	0.00
C11	-0.43	-1.66	2.41	-1.97	-0.43	1.24
H12	-2.74	2.24	-1.87	0.01	-0.01	-0.01
H13	-2.63	0.46	-2.00	0.01	0.01	-0.01
H14	-1.94	1.49	-3.28	0.01	0.00	-0.02
H15	1.43	1.64	-0.68	0.00	0.00	0.00
H16	2.31	-0.71	-2.25	0.00	0.00	0.01
H17	3.24	-0.06	-0.86	-0.01	0.00	0.00
H18	2.31	-1.99	0.42	0.00	0.01	0.00
H19	0.95	-2.09	-0.72	0.01	0.01	0.01
H20	1.48	0.18	1.27	0.01	0.01	0.00
H21	-0.33	1.22	2.66	-0.01	0.00	-0.01
H22	-1.21	1.84	1.26	0.00	0.01	-0.01
H23	-2.07	0.94	2.51	-0.01	0.00	0.01
H24	-0.07	-2.61	2.02	-0.08	-0.03	0.05
H25	-1.42	-1.89	3.05	2.19	0.49	-1.40
H26	0.32	-1.24	3.07	-0.07	-0.01	0.07

## Cc1ccc(-c2cccc(/C=C\CC#N)c2)cc1

atom	x (Å)	y (Å)	z (Å)	Fx (eV/Å)	Fy (eV/Å)	Fz (eV/Å)
C1	-3.14	-4.21	0.23	-0.02	0.00	0.00
C2	-2.08	-3.15	0.35	-0.08	-0.25	0.16
C3	-1.99	-2.12	-0.58	0.04	-0.01	0.04
C4	-1.03	-1.12	-0.46	0.03	0.05	-0.02
C5	-0.12	-1.13	0.60	-0.03	-0.02	-0.02
C6	0.90	-0.06	0.73	0.03	-0.03	0.03
C7	2.15	-0.32	1.30	-0.02	0.01	-0.01
C8	3.08	0.69	1.45	-0.02	-0.01	0.00
C9	2.80	1.98	1.01	-0.02	-0.01	-0.02
C10	1.57	2.26	0.40	0.01	-0.01	0.01
C11	1.28	3.62	-0.09	0.00	0.02	-0.01
C12	0.77	3.92	-1.29	0.00	0.01	0.02
C13	0.52	2.91	-2.38	0.03	-0.02	-0.01
C14	-0.89	2.53	-2.49	-0.05	-0.01	0.00
N15	-2.00	2.21	-2.55	0.03	0.01	0.01
C16	0.63	1.24	0.29	-0.01	0.00	-0.01
C17	-0.21	-2.16	1.53	0.02	-0.14	0.17
C18	-1.17	-3.16	1.41	-0.15	-2.64	2.49
H19	-3.32	-4.47	-0.81	0.00	0.00	-0.01
H20	-2.85	-5.12	0.76	0.01	0.03	-0.01
H21	-4.08	-3.86	0.65	0.02	0.00	-0.01
H22	-2.68	-2.09	-1.42	-0.01	-0.01	0.01
H23	-0.99	-0.34	-1.21	0.00	0.00	0.00
H24	2.39	-1.33	1.62	0.00	0.01	0.00
H25	4.04	0.48	1.89	0.01	0.00	0.01
H26	3.53	2.77	1.12	0.01	0.02	0.01
H27	1.50	4.43	0.59	0.00	0.00	0.00
H28	0.57	4.95	-1.53	0.00	-0.01	0.00
H29	1.09	2.00	-2.21	-0.02	0.02	-0.01
H30	0.83	3.32	-3.34	-0.01	0.00	0.01
H31	-0.35	1.47	-0.11	0.00	0.00	0.00
H32	0.46	-2.18	2.38	0.01	0.02	0.01
H33	-1.23	-4.10	2.30	0.18	3.01	-2.83

## C=C[C@@H](C)S/C=C\[Si](C)(C)C

atom	x (Å)	y (Å)	z (Å)	Fx (eV/Å)	Fy (eV/Å)	Fz (eV/Å)
C1	-3.83	0.74	1.67	0.00	0.03	-0.02
C2	-3.35	0.98	0.45	0.00	-0.02	0.02
C3	-2.66	-0.04	-0.39	-0.02	0.02	-0.01
C4	-3.30	-0.18	-1.76	0.02	0.00	-0.03
S5	-0.92	0.43	-0.68	0.00	0.00	0.01
C6	-0.29	0.43	0.96	-0.01	0.00	0.00
C7	1.00	0.22	1.26	0.01	0.00	0.02
Si8	2.39	-0.23	0.10	0.05	0.04	-0.05
C9	2.58	1.04	-1.26	-0.03	0.00	0.01
C10	3.96	-0.28	1.11	0.27	2.34	-2.62
C11	2.06	-1.92	-0.64	0.01	0.00	-0.01
H12	-4.34	1.51	2.23	0.00	0.00	0.00
H13	-3.74	-0.24	2.12	0.00	-0.01	0.00
H14	-3.44	1.97	0.01	0.00	0.01	-0.01
H15	-2.65	-1.00	0.13	0.00	0.00	0.01
H16	-3.29	0.77	-2.29	0.00	-0.01	0.01
H17	-4.34	-0.50	-1.65	0.00	0.00	0.00
H18	-2.77	-0.92	-2.37	-0.01	0.01	0.01
H19	-1.03	0.66	1.71	0.00	0.00	0.00
H20	1.24	0.32	2.32	-0.01	0.00	-0.02
H21	3.41	0.78	-1.91	0.01	-0.01	0.00
H22	2.76	2.03	-0.85	0.00	0.00	0.00
H23	1.68	1.09	-1.88	0.00	0.00	-0.01
H24	4.18	0.70	1.55	0.00	0.05	-0.06
H25	3.89	-0.94	1.86	-0.28	-2.47	2.77
H26	4.82	-0.56	0.50	-0.01	0.05	-0.05
H27	2.86	-2.20	-1.33	-0.01	0.01	0.01
H28	2.01	-2.68	0.14	0.00	-0.01	0.00
H29	1.12	-1.92	-1.18	0.00	0.00	0.00

## Cl/C=C\C=C/c1ccncc1

atom	x (Å)	y (Å)	z (Å)	Fx (eV/Å)	Fy (eV/Å)	Fz (eV/Å)
Cl1	0.72	-4.67	0.37	0.00	0.00	0.00
C2	0.01	-3.30	1.15	0.02	0.02	-0.04
C3	-0.04	-2.08	0.60	-0.01	0.03	0.01
C4	0.45	-1.74	-0.72	0.07	-0.04	-0.26
C5	0.48	-0.50	-1.25	1.00	0.33	-3.46
C6	0.12	0.76	-0.59	0.04	0.01	-0.26
C7	0.48	1.06	0.73	0.05	-0.06	0.01
C8	0.10	2.28	1.27	-0.01	0.02	0.02
N9	-0.58	3.21	0.61	0.01	0.01	0.02
C10	-0.91	2.93	-0.66	-0.03	-0.01	-0.04
C11	-0.58	1.74	-1.29	-0.02	0.03	0.03
H12	-0.39	-3.53	2.12	-0.01	0.00	0.02
H13	-0.51	-1.32	1.20	-0.01	0.00	0.01
H14	0.76	-2.57	-1.34	0.00	0.00	0.02
H15	0.83	-0.40	-2.50	-1.12	-0.34	3.93
H16	1.06	0.36	1.32	-0.01	0.01	-0.01
H17	0.38	2.53	2.29	0.00	-0.01	-0.01
H18	-1.46	3.69	-1.19	0.01	-0.01	0.01
H19	-0.87	1.57	-2.32	0.02	-0.01	-0.01